# Reaction energies (calculated, gas phase, 298.15 K, ±0.02 eV)

{"reaction": "N#CC1(O)CCC(O)CC1S → O=C1CCC(O)CC1S + C#N", "type": "reverse of the addition of hydrogen cyanide to the carbonyl group", "reaction_enthalpy_ev": 0.666}
{"reaction": "O=C1CCC=CC1S + O → O=C1CCC(O)CC1S", "type": "reverse of the loss of water", "reaction_enthalpy_ev": -0.435}
{"reaction": "O=C1CC=CCC1S + O → O=C1CCC(O)CC1S", "type": "reverse of the loss of water", "reaction_enthalpy_ev": -0.446}
{"reaction": "OC1CCC(O)C(S)C1 → O=C1CCC(O)CC1S + [H][H]", "type": "reverse of the hydrogenation of the C=O bond", "reaction_enthalpy_ev": 0.780}
{"reaction": "CCC1CC(Cl)CC(S)O1 + Cl → CCC1CCCC(S)O1 + ClCl", "type": "reverse of the chlorination of a saturated carbon", "reaction_enthalpy_ev": 1.328}
{"reaction": "CC(Cl)C1CCCC(S)O1 + Cl → CCC1CCCC(S)O1 + ClCl", "type": "reverse of the chlorination of a saturated carbon", "reaction_enthalpy_ev": 1.334}
{"reaction": "CC + CC1CCCC(S)O1 → CCC1CCCC(S)O1 + C", "type": "reverse of the exchange of groups with methane", "reaction_enthalpy_ev": -0.116}
{"reaction": "C=O + Cc1cnno1 → O=Cc1cnno1 + C", "type": "reverse of the exchange of groups with methane", "reaction_enthalpy_ev": -0.175}
{"reaction": "N#CC(O)c1cnno1 → O=Cc1cnno1 + C#N", "type": "reverse of the addition of hydrogen cyanide to the carbonyl group", "reaction_enthalpy_ev": 0.440}
{"reaction": "OCc1cnno1 → O=Cc1cnno1 + [H][H]", "type": "reverse of the hydrogenation of the C=O bond", "reaction_enthalpy_ev": 0.849}